**Bonds broken and formed, computed (isolated molecules, 298.15 K, bond dissociation enthalpies in kJ/mol, machine-learned potential, ±2 kJ/mol)**

NC(=O)CC=CCC1CC1 + methane, C -> CNC(=O)CC=CCC1CC1 + hydrogen, [H][H]: ΔH 76 kJ/mol
  broken: N-H in NC(=O)CC=CCC1CC1 473, C-H in methane, C 438
  formed: N-C in CNC(=O)CC=CCC1CC1 400, H-H in hydrogen, [H][H] 435